A relaxed molecule, calculated positions (Å). Atoms in the order of the SMILES, hydrogens last

N1: at (3.502, 2.968, 0.668)
C2: at (2.732, 2.104, 0.644)
C3: at (1.777, 1.033, 0.614)
C4: at (2.087, -0.190, 1.213)
C5: at (1.146, -1.209, 1.181)
C6: at (-0.080, -1.023, 0.554)
C7: at (-0.395, 0.193, -0.064)
C8: at (-1.660, 0.458, -0.749)
C9: at (-2.519, -0.410, -1.307)
S10: at (-2.362, -2.155, -1.363)
C11: at (0.548, 1.224, -0.011)
H12: at (3.042, -0.327, 1.696)
H13: at (1.365, -2.154, 1.656)
H14: at (-0.803, -1.825, 0.577)
H15: at (-1.919, 1.505, -0.854)
H16: at (-3.404, -0.023, -1.790)
H17: at (-3.386, -2.347, -2.199)
H18: at (0.328, 2.179, -0.466)

SMILES: N#Cc1cccc(/C=C\S)c1